Computed conformers of CCO[C@]1(F)CC[C@@H](CC(=O)[C@H]2CC[C@H]2SC(F)(F)F)C1 (isolated molecules, atoms numbered as in the SMILES, hydrogens last, ±0.004 eV)

| conformer | shape | ΔE (eV) |
| --- | --- | --- |
| 1 | C1-C2-O3-C4 164°; C2-O3-C4-F5 -68°; C7-C8-C9-C10 -173°; C8-C9-C10-O11 0°; C9-C10-C12-C13 163° | 0.000 |
| 2 | C1-C2-O3-C4 163°; C2-O3-C4-F5 -68°; C7-C8-C9-C10 -173°; C8-C9-C10-O11 0°; C9-C10-C12-C13 176° | 0.085 |
| 3 | C1-C2-O3-C4 -177°; C2-O3-C4-F5 64°; C7-C8-C9-C10 -179°; C8-C9-C10-O11 -120°; C9-C10-C12-C13 144° | 0.119 |
| 4 | C1-C2-O3-C4 -75°; C2-O3-C4-F5 75°; C7-C8-C9-C10 -65°; C8-C9-C10-O11 -11°; C9-C10-C12-C13 176° | 0.126 |
| 5 | C1-C2-O3-C4 104°; C2-O3-C4-F5 -62°; C7-C8-C9-C10 -174°; C8-C9-C10-O11 -104°; C9-C10-C12-C13 151° | 0.149 |